Geometry, computed (gas phase, Å, at the energy minimum):

39
C14H21N3S
H -1.25 0.38 0.01
C -2.22 1.27 -2.31
H -0.91 2.51 -1.23
H -0.15 1.60 -2.56
C -3.53 0.40 -3.93
C 0.90 0.64 -0.15
H -0.49 -0.91 1.59
C 0.21 1.69 2.06
H 2.42 -0.32 0.96
H -3.62 -0.09 -4.88
C -4.46 1.30 -2.11
H 1.69 0.54 3.14
H -0.50 -0.51 -1.30
H 2.90 -3.63 2.45
H 2.04 2.05 1.00
H 0.35 2.57 2.70
H 1.60 0.79 -0.98
N -2.29 0.65 -3.50
N -4.66 0.70 -3.29
H -5.35 1.57 -1.55
C 1.48 -1.87 -0.18
C 0.56 -0.78 1.89
C -0.48 0.44 -0.76
C 1.40 -0.58 0.63
H 2.10 -3.90 0.24
H -0.86 1.63 1.85
C 2.44 -2.88 0.46
H 3.27 -1.93 2.24
H 1.81 -1.65 -1.20
C 0.65 0.43 2.81
C -0.87 1.55 -1.74
S 0.96 -2.35 2.75
C 0.99 1.87 0.76
N -3.29 1.61 -1.58
H 0.64 2.77 0.24
H 3.44 -2.77 0.04
H 0.48 -2.30 -0.25
C 2.55 -2.71 1.98
H 0.05 0.28 3.70
SMILES: c1ncnc(CC[C@H]2CCC[C@@H]3SCCC[C@@H]23)n1